## Heats of reaction (calculated, gas phase, 298.15 K, ±1.8 to 5 kJ/mol)

reaction: type, heat of reaction (kJ/mol), Gibbs energy of reaction (kJ/mol)
- COc1cccc(C(C)(C)C)n1 + ClCl → COc1cccc(C(C)(C)CCl)n1 + Cl: chlorination of a saturated carbon, -122, -119
- COc1cccc(C(C)(C)C)n1 + O[N+](=O)[O-] → COc1ccc([N+](=O)[O-])c(C(C)(C)C)n1 + O: nitration of the aromatic ring with nitric acid, -95, -89
- COc1cccc(C(C)(C)C)n1 + ClCl → COc1ccc(Cl)c(C(C)(C)C)n1 + Cl: chlorination of the aromatic ring, -102, -100
- C#CCCN(C=O)CO + OO → C#CCCN(CO)C(=O)O + O: oxidation of the C(=O)-H group with hydrogen peroxide, -344, -340
- C#CCCN(C=O)CO + O → C#CCCNCO + O=CO: hydrolysis of the C(=O)-N bond, 34, 28
- C#CCCN(C=O)CO + ClCl → C#CCC(Cl)N(C=O)CO + Cl: chlorination of a saturated carbon, -123, -121
- C#CCCN(C=O)CO + ClCl → C#CCCN(C=O)C(O)Cl + Cl: chlorination of a saturated carbon, -130, -126
- CC(=O)Oc1ccc2ccc(C(C)=O)nc2c1 + C → CC(=O)Oc1ccc2ccc(C)nc2c1 + CC=O: exchange of groups with methane, 39, 28
- CC(=O)Oc1ccc2ccc(C(C)=O)nc2c1 + ClCl → CC(=O)c1ccc2ccc(OC(=O)CCl)cc2n1 + Cl: chlorination of a saturated carbon, -94, -90
- CC(=O)Oc1ccc2ccc(C(C)=O)nc2c1 + ClCl → CC(=O)Oc1cc2nc(C(C)=O)ccc2cc1Cl + Cl: chlorination of the aromatic ring, -116, -114
- CC(=O)Oc1ccc2ccc(C(C)=O)nc2c1 + NO → CC(=O)Oc1ccc2ccc(C(C)=NO)nc2c1 + O: oxime formation, -48, -41
- C#Cc1cnccc1F + ClCl → C#Cc1cnc(Cl)cc1F + Cl: chlorination of the aromatic ring, -125, -123
- C#Cc1cnccc1F + ClCl → C#Cc1c(F)ccnc1Cl + Cl: chlorination of the aromatic ring, -121, -119
- C#Cc1cnccc1F + C → C#C + Cc1cnccc1F: exchange of groups with methane, 23, 21
- C#Cc1cnccc1F + O[N+](=O)[O-] → C#Cc1cnc([N+](=O)[O-])cc1F + O: nitration of the aromatic ring with nitric acid, -112, -107
- C=Cc1ccc(C(F)(F)F)cc1C(C)(C)C + Cl → CC(Cl)c1ccc(C(F)(F)F)cc1C(C)(C)C: addition of hydrogen chloride to the C=C bond, -57, -12
- C=Cc1ccc(C(F)(F)F)cc1C(C)(C)C + C=CC=C → CC(C)(C)c1cc(C(F)(F)F)ccc1C1CC=CCC1: Diels-Alder reaction with 1,3-butadiene, -156, -93
- C=Cc1ccc(C(F)(F)F)cc1C(C)(C)C + ClCl → C=Cc1ccc(C(F)(F)F)c(Cl)c1C(C)(C)C + Cl: chlorination of the aromatic ring, -64, -59
- C=Cc1ccc(C(F)(F)F)cc1C(C)(C)C + C → C=Cc1ccc(C)cc1C(C)(C)C + FC(F)F: exchange of groups with methane, 25, 15
- C#CC=COC(C=C)NC(C)=O + [H][H] → C#CCCOC(C=C)NC(C)=O: hydrogenation of the C=C bond, -100, -66
- C#CC=COC(C=C)NC(C)=O + O → C#CC=COC(NC(C)=O)C(C)O: addition of water to the C=C bond, -68, -20
- C#CC=COC(C=C)NC(C)=O + Br → C#CC(Br)COC(C=C)NC(C)=O: addition of hydrogen bromide to the C=C bond, -32, 13
- C#CC=COC(C=C)NC(C)=O + ClCl → C#CC=COC(Cl)(C=C)NC(C)=O + Cl: chlorination of a saturated carbon, -108, -104
- FC1CN1 + ClCl → FC1NC1Cl + Cl: chlorination of a saturated carbon, -121, -120
- FC1CN1 + ClCl → FC1(Cl)CN1 + Cl: chlorination of a saturated carbon, -120, -118
- CC(=O)OCNC(=O)C(C)N + ClCl → CC(=O)OC(Cl)NC(=O)C(C)N + Cl: chlorination of a saturated carbon, -115, -113
- CC(=O)OCNC(=O)C(C)N + C → CC(=O)NCOC(C)=O + CCN: exchange of groups with methane, 27, 15
- CC(=O)OCNC(=O)C(C)N + C → CC + CC(=O)OCNC(=O)CN: exchange of groups with methane, 22, 18
- CC(=O)OCNC(=O)C(C)N + O → CC(=O)O + CC(N)C(=O)NCO: hydrolysis of the C(=O)-O bond, 7, 2
- NC(COC(=O)OC(=O)c1ncns1)N(CO)c1ncc[nH]1 + ClCl → NC(COC(=O)OC(=O)c1nc(Cl)ns1)N(CO)c1ncc[nH]1 + Cl: chlorination of the aromatic ring, -100, -96
- NC(COC(=O)OC(=O)c1ncns1)N(CO)c1ncc[nH]1 + O → NC(COC(=O)O)N(CO)c1ncc[nH]1 + O=C(O)c1ncns1: hydrolysis of the C(=O)-O bond, -36, -47
- NC(COC(=O)OC(=O)c1ncns1)N(CO)c1ncc[nH]1 + ClCl → NC(COC(=O)OC(=O)c1ncns1)N(c1ncc[nH]1)C(O)Cl + Cl: chlorination of a saturated carbon, -114, -114
- NC(COC(=O)OC(=O)c1ncns1)N(CO)c1ncc[nH]1 + O[N+](=O)[O-] → NC(COC(=O)OC(=O)c1ncns1)N(CO)c1nc([N+](=O)[O-])c[nH]1 + O: nitration of the aromatic ring with nitric acid, -114, -108
- N#CC1C=CCCC1 + Cl → N#CC1CCCC(Cl)C1: addition of hydrogen chloride to the C=C bond, -71, -24
- N#CC1C=CCCC1 + O → N#CC1CCCC(O)C1: addition of water to the C=C bond, -50, -1
- N#CC1C=CCCC1 + Cl → N#CC1CCCCC1Cl: addition of hydrogen chloride to the C=C bond, -66, -19
- N#CC1C=CCCC1 + ClCl → N#CC1C=CCCC1Cl + Cl: chlorination of a saturated carbon, -124, -122
- C#Cc1ccc(C(=O)O)cc1 + C → C#C + Cc1ccc(C(=O)O)cc1: exchange of groups with methane, 31, 28
- C#Cc1ccc(C(=O)O)cc1 + CO → C#Cc1ccc(C(=O)OC)cc1 + O: esterification with methanol, -21, -16
- C#Cc1ccc(C(=O)O)cc1 + O[N+](=O)[O-] → C#Cc1ccc(C(=O)O)cc1[N+](=O)[O-] + O: nitration of the aromatic ring with nitric acid, -101, -95
- C#Cc1ccc(C(=O)O)cc1 + [H][H] → C=Cc1ccc(C(=O)O)cc1: hydrogenation of the C#C bond to C=C, -173, -136
- C=Cc1ccncc1N + BrBr → Nc1cnccc1C(Br)CBr: addition of bromine to the C=C bond, -114, -65
- C=Cc1ccncc1N + Br → CC(Br)c1ccncc1N: addition of hydrogen bromide to the C=C bond, -75, -29
- C=Cc1ccncc1N + Br → Nc1cnccc1CCBr: addition of hydrogen bromide to the C=C bond, -66, -20
- C=Cc1ccncc1N + Cl → Nc1cnccc1CCCl: addition of hydrogen chloride to the C=C bond, -57, -12